# Electron affinities of radicals (calculated, isolated molecules, 298.15 K, ±3 kJ/mol)

radical	anion	electron affinity (kJ/mol)
[CH2]C(=O)OCC=Cc1cccc(C(N)=O)c1	[CH2-]C(=O)OCC=Cc1cccc(C(N)=O)c1	249.7
CC(=O)OCC=Cc1cccc(C([NH])=O)c1	CC(=O)OCC=Cc1cccc(C([NH-])=O)c1	307.5